# Computed interaction energies of N and CNC, H···N (isolated molecules, molecules kept rigid in the shapes that they have in contact, zero with the same shapes far apart, machine-learned potential, ±0.1 kcal/mol)

{"distance_angstrom": 1.80, "interaction_energy_kcal_per_mol": -1.5}
{"distance_angstrom": 2.00, "interaction_energy_kcal_per_mol": -3.9}
{"distance_angstrom": 2.20, "interaction_energy_kcal_per_mol": -4.4}
{"distance_angstrom": 2.40, "interaction_energy_kcal_per_mol": -4.1}
{"distance_angstrom": 2.60, "interaction_energy_kcal_per_mol": -3.5}
{"distance_angstrom": 2.90, "interaction_energy_kcal_per_mol": -2.6}
{"distance_angstrom": 3.20, "interaction_energy_kcal_per_mol": -1.9}
{"distance_angstrom": 3.70, "interaction_energy_kcal_per_mol": -1.1}
{"distance_angstrom": 4.20, "interaction_energy_kcal_per_mol": -0.6}
{"distance_angstrom": 5.20, "interaction_energy_kcal_per_mol": -0.3}
{"distance_angstrom": 6.20, "interaction_energy_kcal_per_mol": -0.1}
{"distance_angstrom": 8.20, "interaction_energy_kcal_per_mol": 0.0}